Bond strengths, computed (gas phase, 298.15 K, machine-learned potential, ±2 kJ/mol)

**O=C1CC(O)CCN1Cc1ccccc1**

bond	radicals formed	bond dissociation enthalpy (kJ/mol)
C-N	O=C1CC(O)CC[N]1 + benzyl radical, [CH2]c1ccccc1	340.6
C-H	O=C1CC(O)CCN1[CH]c1ccccc1 + hydrogen atom, [H]	369.8
C-H	O=C1CC(O)C[CH]N1Cc1ccccc1 + hydrogen atom, [H]	384.4
C-H	O=C1C[C](O)CCN1Cc1ccccc1 + hydrogen atom, [H]	396.5
C-H	O=C1[CH]C(O)CCN1Cc1ccccc1 + hydrogen atom, [H]	399.6
C-O	O=C1C[CH]CCN1Cc1ccccc1 + hydroxyl radical, [OH]	400.2
C-C	[CH2]N1CCC(O)CC1=O + phenyl radical, [c]1ccccc1	404.6
C-H	O=C1CC(O)[CH]CN1Cc1ccccc1 + hydrogen atom, [H]	422.0
O-H	[O]C1CCN(Cc2ccccc2)C(=O)C1 + hydrogen atom, [H]	445.9
C-H	O=C1CC(O)CCN1Cc1c[c]ccc1 + hydrogen atom, [H]	470.4
C-H	O=C1CC(O)CCN1Cc1[c]cccc1 + hydrogen atom, [H]	471.0
C-H	O=C1CC(O)CCN1Cc1cc[c]cc1 + hydrogen atom, [H]	471.7

**O=C1CC(O)CCN1O**

bond	radicals formed	bond dissociation enthalpy (kJ/mol)
N-O	O=C1CC(O)CC[N]1 + hydroxyl radical, [OH]	299.6
O-H	[O]N1CCC(O)CC1=O + hydrogen atom, [H]	350.7
C-H	O=C1CC(O)C[CH]N1O + hydrogen atom, [H]	386.2
C-H	O=C1C[C](O)CCN1O + hydrogen atom, [H]	397.8
C-O	O=C1C[CH]CCN1O + hydroxyl radical, [OH]	400.8
C-H	O=C1[CH]C(O)CCN1O + hydrogen atom, [H]	403.4
C-H	O=C1CC(O)[CH]CN1O + hydrogen atom, [H]	427.9
O-H	[O]C1CCN(O)C(=O)C1 + hydrogen atom, [H]	449.8

**O=C1CC(O)CCN1[N+](=O)[O-]**

bond	radicals formed	bond dissociation enthalpy (kJ/mol)
N-N	O=C1CC(O)CC[N]1 + O=[N+][O-]	186.6
C-O	O=C1C[CH]CCN1[N+](=O)[O-] + hydroxyl radical, [OH]	402.0
C-H	O=C1[CH]C(O)CCN1[N+](=O)[O-] + hydrogen atom, [H]	402.3
C-H	O=C1CC(O)C[CH]N1[N+](=O)[O-] + hydrogen atom, [H]	403.2
C-H	O=C1C[C](O)CCN1[N+](=O)[O-] + hydrogen atom, [H]	403.3
C-H	O=C1CC(O)[CH]CN1[N+](=O)[O-] + hydrogen atom, [H]	427.5
O-H	[O]C1CCN([N+](=O)[O-])C(=O)C1 + hydrogen atom, [H]	452.5

**O=C1CC(S)CCN1Br**

bond	radicals formed	bond dissociation enthalpy (kJ/mol)
Br-N	O=C1CC(S)CC[N]1 + bromine atom, [Br]	225.2
C-S	O=C1C[CH]CCN1Br + sulfanyl radical, [SH]	308.7
S-H	O=C1CC([S])CCN1Br + hydrogen atom, [H]	368.4
C-H	O=C1CC(S)C[CH]N1Br + hydrogen atom, [H]	388.1
C-H	O=C1C[C](S)CCN1Br + hydrogen atom, [H]	389.4
C-H	O=C1[CH]C(S)CCN1Br + hydrogen atom, [H]	391.4
C-H	O=C1CC(S)[CH]CN1Br + hydrogen atom, [H]	414.3